## Computed geometry and vibrations (isolated molecules, Å, at the energy minimum)

### BrCCCc1ccco1, C7H9BrO

Harmonic vibrations (cm^-1): 30, 43, 111, 145, 251, 315, 368, 460, 586, 611, 640, 699, 747, 793, 821, 876, 883, 899, 936, 976, 1002, 1030, 1089, 1108, 1149, 1167, 1185, 1244, 1262, 1292, 1314, 1370, 1389, 1426, 1478, 1482, 1484, 1553, 1647, 3038, 3056, 3091, 3103, 3115, 3169, 3256, 3267, 3290
Zero-point energy: 384.3 kJ/mol
Entropy at 298.15 K (vibrations below 60 cm^-1 counted as 60): 399.8 J/(mol K)
Rotational constants (GHz): 2.587, 0.545, 0.496

18
BrCCCc1ccco1
C -0.7125 -0.4011 0.3253
Br 2.6763 -0.9589 -1.5971
H 0.3771 -1.0241 2.0301
C 1.9794 0.5708 -0.6044
H -1.1258 -1.6500 -1.3984
H 1.0956 0.8871 -1.1508
C 1.6619 0.2128 0.8300
C -2.5265 0.0518 -0.9033
H 2.7512 1.3293 -0.6742
H -3.2955 0.0208 -1.6543
H 0.8662 -1.7685 0.5132
C 0.5525 -0.8315 0.9707
H -3.0424 1.7666 0.4309
H 2.5632 -0.1390 1.3322
C -1.3983 -0.8229 -0.7668
H 1.3482 1.1347 1.3266
O -1.3350 0.6833 0.8755
C -2.4356 0.9387 0.1148

### C=CC/C=N/COC, C6H11NO

Harmonic vibrations (cm^-1): 55, 61, 80, 123, 176, 218, 256, 336, 350, 398, 444, 627, 692, 861, 939, 942, 964, 1005, 1023, 1065, 1101, 1108, 1151, 1164, 1191, 1233, 1262, 1292, 1306, 1324, 1391, 1420, 1456, 1478, 1482, 1502, 1507, 1522, 1689, 1726, 2988, 2999, 3020, 3040, 3054, 3091, 3107, 3143, 3144, 3156, 3237
Zero-point energy: 430.1 kJ/mol
Entropy at 298.15 K (vibrations below 60 cm^-1 counted as 60): 406.9 J/(mol K)
Rotational constants (GHz): 5.440, 0.769, 0.706

19
C=CC/C=N/COC
H 0.3007 -0.1158 2.6378
C -0.5242 -0.2230 1.9237
C 0.3921 -1.3506 -1.5137
H 2.4627 -0.5945 -1.5824
O -0.9920 1.0476 1.5384
C 1.5372 -0.1833 -3.4120
H -1.3267 -0.7816 2.4196
H -0.6231 1.9303 3.3767
C -0.0969 -0.5480 -0.3440
H -2.2637 1.2805 3.1586
C -1.4329 1.7842 2.6556
H -0.4721 0.4542 -0.5509
H -1.7679 2.7516 2.2945
H 0.6495 -0.2533 -4.0270
H -0.4188 -1.4545 -2.2381
H 0.6660 -2.3413 -1.1518
H 2.4027 0.3009 -3.8402
N -0.0525 -1.0224 0.8322
C 1.5600 -0.6810 -2.1770

### CC[C@@H](COC)C(=O)NCS, C7H15NO2S

Harmonic vibrations (cm^-1): 28, 52, 67, 87, 97, 138, 167, 177, 233, 248, 259, 293, 309, 337, 377, 383, 434, 618, 640, 682, 684, 770, 781, 813, 858, 908, 948, 1010, 1021, 1067, 1073, 1119, 1139, 1151, 1179, 1192, 1230, 1258, 1288, 1298, 1307, 1316, 1341, 1375, 1389, 1417, 1421, 1464, 1483, 1496, 1501, 1506, 1509, 1517, 1531, 1568, 1735, 2704, 2993, 3005, 3034, 3037, 3051, 3065, 3069, 3095, 3101, 3116, 3120, 3144, 3167, 3565
Zero-point energy: 583.5 kJ/mol
Entropy at 298.15 K (vibrations below 60 cm^-1 counted as 60): 487.4 J/(mol K)
Rotational constants (GHz): 1.324, 0.562, 0.444

26
CC[C@@H](COC)C(=O)NCS
C -1.4805 0.3114 1.2299
H 2.0121 -3.4282 -0.6972
H -3.0371 1.6996 1.7948
H -2.3421 2.0254 0.2147
C -0.5083 0.4189 -1.1220
C 0.0937 -1.4754 0.4354
C -0.9723 -0.4773 0.0177
H -1.7880 -1.0900 -0.3697
O -0.1333 -2.6721 0.5284
H 1.4821 -0.0002 0.4179
C 2.4226 -1.8249 0.9643
C -2.6464 1.2297 0.8938
C 0.9094 2.1931 -1.6791
S 3.0796 -2.6387 -0.5303
N 1.3137 -0.9469 0.7251
H -1.3669 0.9387 -1.5593
O 0.4223 1.3720 -0.6384
H 1.4394 1.6011 -2.4301
H 1.5928 2.9102 -1.2344
H -3.4611 0.6757 0.4258
H -0.6608 0.8943 1.6489
H 0.0898 2.7292 -2.1653
H -1.7842 -0.4081 1.9919
H 2.1196 -2.5957 1.6646
H 3.2481 -1.2577 1.3840
H -0.0440 -0.1843 -1.9112

### CC(C)(C)C/C=C/c1cccc(CO)c1, C14H20O

Harmonic vibrations (cm^-1): 6, 31, 40, 47, 83, 119, 157, 220, 233, 246, 259, 274, 290, 294, 311, 333, 361, 393, 410, 422, 430, 450, 520, 547, 620, 630, 705, 740, 769, 793, 849, 901, 913, 927, 932, 952, 953, 960, 970, 990, 996, 1008, 1016, 1036, 1058, 1068, 1104, 1120, 1178, 1182, 1188, 1211, 1236, 1263, 1281, 1296, 1313, 1328, 1345, 1349, 1371, 1380, 1401, 1402, 1422, 1428, 1477, 1482, 1486, 1491, 1493, 1510, 1512, 1514, 1520, 1524, 1631, 1654, 1704, 3008, 3022, 3023, 3023, 3028, 3059, 3089, 3096, 3098, 3100, 3103, 3105, 3110, 3134, 3155, 3171, 3177, 3192, 3200, 3833
Zero-point energy: 806.2 kJ/mol
Entropy at 298.15 K (vibrations below 60 cm^-1 counted as 60): 533.8 J/(mol K)
Rotational constants (GHz): 1.059, 0.254, 0.218

35
CC(C)(C)C/C=C/c1cccc(CO)c1
C 2.4792 -0.3113 1.7765
H -4.8847 1.9385 -0.8018
H 2.1382 1.7582 2.3258
C -0.9438 0.2361 0.8862
H 2.9153 -0.0677 3.8886
H 0.2771 -1.2407 0.0398
C 2.5190 1.1846 1.4789
H 3.3115 -1.6674 3.2527
C 1.0302 -0.7579 2.0570
H 3.5435 1.5059 1.2864
H 0.6481 -0.1861 2.9069
C 0.0923 -0.6104 0.9026
H -4.4890 0.9873 -3.0521
O -1.0217 -0.4581 -4.2848
C 3.3113 -0.6008 3.0229
C -3.0596 1.1658 0.0152
H -2.6286 -1.5737 -3.8620
H -3.2309 1.5888 0.9966
H -0.7485 0.4616 -4.2675
C -3.7704 0.8259 -2.2588
H 2.5465 -0.8406 -0.3346
C -1.8952 0.4271 -0.2158
C 3.0599 -1.0855 0.5954
H -3.0306 -0.0290 -4.6042
H 2.9807 -2.1622 0.7562
H 4.1152 -0.8417 0.4657
H -0.7847 -0.6550 -1.7150
H -1.1295 0.8378 1.7711
H 1.0592 -1.8085 2.3637
C -3.9917 1.3612 -0.9958
H 4.3456 -0.2863 2.8773
C -2.3775 -0.5137 -3.8733
C -2.6142 0.0886 -2.5118
H 1.9142 1.4300 0.6060
C -1.6864 -0.1006 -1.4937

### O=[N+]([O-])c1cc(F)c(CO)c(S)c1O, C7H6FNO4S

Harmonic vibrations (cm^-1): 60, 73, 84, 117, 169, 201, 212, 221, 258, 301, 333, 368, 385, 387, 410, 446, 475, 485, 543, 645, 661, 705, 746, 763, 779, 783, 871, 887, 891, 949, 1017, 1062, 1095, 1179, 1210, 1248, 1289, 1322, 1353, 1378, 1402, 1435, 1484, 1494, 1520, 1595, 1639, 1666, 2725, 3025, 3151, 3247, 3499, 3802
Zero-point energy: 347.2 kJ/mol
Entropy at 298.15 K (vibrations below 60 cm^-1 counted as 60): 470.4 J/(mol K)
Rotational constants (GHz): 0.916, 0.477, 0.324

20
O=[N+]([O-])c1cc(F)c(CO)c(S)c1O
C 2.4249 0.8086 0.8232
O 2.3560 0.9185 2.2338
C 1.0753 0.5214 0.2145
H -2.1570 -2.2454 -0.4623
H 2.7963 1.7618 0.4624
O -3.3077 -1.2795 -1.2588
H 3.1333 0.0315 0.5213
F 0.8784 2.7485 -0.5156
H 0.4197 -2.9004 1.1391
C -0.7781 -1.0104 -0.2008
O -3.3404 0.7757 -1.9187
H -1.4623 2.1098 -1.4153
S 1.4321 -2.0303 1.0823
O -1.2643 -2.2517 -0.0645
C -1.4621 0.0429 -0.8175
C -0.9111 1.3183 -0.9352
C 0.3403 1.5253 -0.4158
H 2.1104 0.0595 2.5896
C 0.5066 -0.7466 0.3092
N -2.7903 -0.1574 -1.3710